Geometry, calculated (gas phase, Å, at the energy minimum)

OCc1coc(-c2ccccc2)n1, C10H9NO2

22
OCc1coc(-c2ccccc2)n1 C10H9NO2
O 4.03 1.36 -0.41
C 3.58 0.36 -1.31
C 2.10 0.27 -1.34
C 1.21 0.41 -2.35
O -0.05 0.25 -1.83
C 0.15 0.03 -0.51
C -1.02 -0.18 0.34
C -0.83 -0.41 1.70
C -1.93 -0.61 2.52
C -3.22 -0.58 1.99
C -3.40 -0.36 0.63
C -2.31 -0.15 -0.20
N 1.40 0.03 -0.16
H 3.56 1.22 0.41
H 4.00 -0.61 -1.04
H 3.96 0.63 -2.30
H 1.29 0.61 -3.40
H 0.17 -0.43 2.10
H -1.79 -0.79 3.58
H -4.07 -0.74 2.63
H -4.40 -0.34 0.21
H -2.44 0.02 -1.26

Rotational constants (GHz): 2.258, 0.417, 0.359

OCc1coc(C(F)(F)F)n1, C5H4F3NO2

15
OCc1coc(C(F)(F)F)n1 C5H4F3NO2
O 1.29 -1.75 -2.00
C 0.08 -1.03 -2.07
C -0.30 -0.47 -0.74
C -1.40 -0.67 0.03
O -1.25 0.07 1.17
C -0.06 0.66 1.02
C 0.39 1.57 2.13
F 0.33 0.94 3.30
F 1.63 1.97 1.93
F -0.40 2.64 2.21
N 0.56 0.40 -0.08
H 1.96 -1.16 -1.63
H -0.68 -1.73 -2.41
H 0.14 -0.21 -2.79
H -2.29 -1.25 -0.06

Rotational constants (GHz): 2.446, 0.635, 0.566